Acidities of N#CC1=CC(N)C1, computed (isolated molecules, 298.15 K, ±1.8 kJ/mol):

| ion formed | atom | deprotonation enthalpy (kJ/mol) |
| --- | --- | --- |
| N#CC1=CC([NH-])C1 | N | 1579.5 |